Bond lengths and angles (calculated, isolated molecules, atoms numbered as in the SMILES, hydrogens last)

**CN(C)CSCc1ccncc1**

bond,length (Å)
C1-N2,1.454
N2-C3,1.453
N2-C4,1.448
C4-S5,1.804
S5-C6,1.815
C6-C7,1.498
C7:C8,1.393
C8:C9,1.387
C9:N10,1.338
N10:C11,1.334
C11:C12,1.391
C12:C7,1.391
C1-H13,1.089
C1-H14,1.100
C1-H15,1.089
C3-H16,1.088
C3-H17,1.087
C3-H18,1.101
C4-H19,1.101
C4-H20,1.090
C6-H21,1.089
C6-H22,1.088
C8-H23,1.082
C9-H24,1.082
C11-H25,1.083
C12-H26,1.082

angle,value (degrees)
C1-N2-C3,110.6
C1-N2-C4,109.9
C3-N2-C4,111.8
N2-C4-S5,113.6
C4-S5-C6,99.0
S5-C6-C7,112.7
C6-C7-C8,121.6
C6-C7-C12,121.0
C8-C7-C12,117.4
C7-C8-C9,119.1
C8-C9-N10,123.9
C9-N10-C11,116.6
N10-C11-C12,123.9
C11-C12-C7,119.1

**COC(=O)CSCC(=O)O**

bond,length (Å)
C1-O2,1.433
O2-C3,1.338
C3=O4,1.208
C3-C5,1.501
C5-S6,1.811
S6-C7,1.794
C7-C8,1.509
C8=O9,1.201
C8-O10,1.348
C1-H11,1.087
C1-H12,1.086
C1-H13,1.083
C5-H14,1.086
C5-H15,1.086
C7-H16,1.090
C7-H17,1.089
O10-H18,0.966

angle,value (degrees)
C1-O2-C3,114.5
O2-C3-O4,123.8
O2-C3-C5,112.0
O4-C3-C5,124.2
C3-C5-S6,109.9
C5-S6-C7,100.5
S6-C7-C8,114.8
C7-C8-O9,126.9
C7-C8-O10,110.1
O9-C8-O10,123.0

**COC(=O)CSCC(C)(C)C**

bond,length (Å)
C1-O2,1.432
O2-C3,1.338
C3=O4,1.207
C3-C5,1.501
C5-S6,1.814
S6-C7,1.815
C7-C8,1.534
C8-C9,1.525
C8-C10,1.525
C8-C11,1.528
C1-H12,1.083
C1-H13,1.087
C1-H14,1.087
C5-H15,1.087
C5-H16,1.085
C7-H17,1.091
C7-H18,1.091
C9-H19,1.091
C9-H20,1.091
C9-H21,1.090
C10-H22,1.091
C10-H23,1.091
C10-H24,1.090
C11-H25,1.091
C11-H26,1.091
C11-H27,1.091

angle,value (degrees)
C1-O2-C3,114.4
O2-C3-O4,123.8
O2-C3-C5,111.9
O4-C3-C5,124.3
C3-C5-S6,110.3
C5-S6-C7,101.8
S6-C7-C8,116.6
C7-C8-C9,111.2
C7-C8-C10,110.3
C7-C8-C11,106.8
C9-C8-C10,109.7
C9-C8-C11,109.3
C10-C8-C11,109.5

**COC(=O)CSCC(N)=O**

bond,length (Å)
C1-O2,1.435
O2-C3,1.330
C3=O4,1.213
C3-C5,1.500
C5-S6,1.812
S6-C7,1.810
C7-C8,1.518
C8-N9,1.356
C8=O10,1.215
C1-H11,1.086
C1-H12,1.086
C1-H13,1.083
C5-H14,1.087
C5-H15,1.087
C7-H16,1.088
C7-H17,1.087
N9-H18,1.003
N9-H19,1.008

angle,value (degrees)
C1-O2-C3,114.9
O2-C3-O4,123.5
O2-C3-C5,112.5
O4-C3-C5,124.0
C3-C5-S6,110.5
C5-S6-C7,101.9
S6-C7-C8,113.1
C7-C8-N9,114.2
C7-C8-O10,122.2
N9-C8-O10,123.6

**COC(=O)CSCCN**

bond,length (Å)
C1-O2,1.434
O2-C3,1.337
C3=O4,1.205
C3-C5,1.505
C5-S6,1.811
S6-C7,1.820
C7-C8,1.519
C8-N9,1.459
C1-H10,1.087
C1-H11,1.087
C1-H12,1.084
C5-H13,1.088
C5-H14,1.086
C7-H15,1.088
C7-H16,1.089
C8-H17,1.091
C8-H18,1.097
N9-H19,1.011
N9-H20,1.014

angle,value (degrees)
C1-O2-C3,114.0
O2-C3-O4,124.1
O2-C3-C5,112.2
O4-C3-C5,123.7
C3-C5-S6,112.5
C5-S6-C7,101.4
S6-C7-C8,111.0
C7-C8-N9,110.4

**COC(=O)CSCN**

bond,length (Å)
C1-O2,1.433
O2-C3,1.336
C3=O4,1.209
C3-C5,1.500
C5-S6,1.810
S6-C7,1.839
C7-N8,1.432
C1-H9,1.086
C1-H10,1.083
C1-H11,1.087
C5-H12,1.087
C5-H13,1.086
C7-H14,1.086
C7-H15,1.089
N8-H16,1.011
N8-H17,1.010

angle,value (degrees)
C1-O2-C3,114.6
O2-C3-O4,123.9
O2-C3-C5,112.4
O4-C3-C5,123.7
C3-C5-S6,110.7
C5-S6-C7,100.5
S6-C7-N8,117.7